Calculated enthalpies of isomers of C7H10O4 (isolated molecules, 298.15 K, ±0.9 kJ/mol):

| isomer | relative enthalpy (kJ/mol) |
| --- | --- |
| O=C(O)C[C@H](O)/C=C\[C@@H]1CO1 | 8.2 |
| O=C(O)C[C@H](O)/C=C\[C@H]1CO1 | 8.2 |
| O=C(O)C[C@H](O)/C=C/[C@@H]1CO1 | 3.5 |
| O=C(O)C[C@H](O)/C=C/[C@H]1CO1 | 0.0 |